Reaction enthalpies from bond strengths, calculated (gas phase, 298.15 K, bond dissociation enthalpies in kJ/mol, from a machine-learned potential, ±1.9 kJ/mol)

C#CC(C=C)C=O + Cl (hydrogen chloride) -> O=CCl + C#CCC=C (allylacetylene)
Broken: C-C in C#CC(C=C)C=O 250.9, Cl-H in Cl (hydrogen chloride) 431.1
Formed: C-Cl in O=CCl 347.1, C-H in C#CCC=C (allylacetylene) 330.5
ΔH = 682.0 - 677.6 = 4.4 kJ/mol